Acidities of CC(C)(C)CNCCN (computed, isolated molecules, 298.15 K, machine-learned potential, ±2 kJ/mol)

ion formed,atom,deprotonation enthalpy (kJ/mol)
CC(C)(C)C[N-]CCN,N,1594.2
CC(C)(C)CNCC[NH-],N,1630.3